Computed tautomers (gas phase, 298.15 K, machine-learned potential, ±2 kJ/mol):

tautomer A	tautomer B	ΔH (A to B) (kJ/mol)	ΔG (A to B) (kJ/mol)
Cc1ccc(CC(=O)C(=O)CCl)cc1	Cc1ccc(C=C(O)C(O)=CCl)cc1	35.5	38.3
Cc1ccc(CC(=O)C(=O)CCl)cc1	Cc1ccc(CC(=O)C(O)=CCl)cc1	5.7	8.6
Cc1ccc(CC(=O)C(=O)CCl)cc1	Cc1ccc(C=C(O)C(=O)CCl)cc1	-5.2	-2.6
N#CCC(=O)C(=O)CC(F)(F)F	N#CC=C(O)C(=O)CC(F)(F)F	-0.8	4.2
N#CCC(=O)C(=O)CC(F)(F)F	N#CC=C(O)C(O)=CC(F)(F)F	45.8	49.0
N#CCC(=O)C(=O)CC(F)(F)F	N#CCC(=O)C(O)=CC(F)(F)F	26.7	29.5